Geometry (computed, isolated molecules, Å, at the energy minimum)

FC(F)[C@@]12C[C@@H](/N=N/[C@@H]3CCNN3)C[C@H]1NCO2, C10H17F2N5O

35
C10H17F2N5O
C 0.2244 -2.3944 1.3032
H 1.2873 1.2846 -0.1674
H -2.7476 0.3774 -1.0553
F 0.0902 -2.9504 2.5429
H 1.3353 -1.6184 3.7738
C -2.1718 1.0438 -3.0767
H 1.0005 1.4633 2.1899
H 2.5481 -0.6827 -0.4821
H -0.2068 0.1764 2.1942
C -2.2220 1.1888 -1.5584
N 2.1746 -1.2257 3.3669
H -3.9599 3.0510 -2.8654
N -0.5874 0.3617 -0.2359
N -2.8789 2.4815 -1.3229
H -2.4708 2.6637 -4.5394
H -1.3180 0.4483 -3.3941
H -3.0856 0.5638 -3.4262
C 0.7935 0.4115 0.2587
H 1.0144 -1.4106 -0.9731
C 0.7761 0.4664 1.8212
C 1.8438 -0.5590 2.1232
H 4.0368 -2.0153 2.8059
H -0.6340 -1.7481 1.1299
C 1.5715 -1.6903 1.1467
H 2.7886 -0.1319 1.7658
H 2.8691 -3.2175 3.4333
F 0.1629 -3.4156 0.4128
C 2.9914 -2.3148 2.8417
H -2.2806 3.0453 -0.7318
C 1.5336 -0.9073 -0.1601
H -1.1142 2.8976 -3.4232
C -2.1248 2.5022 -3.5209
O 2.6012 -2.5965 1.4517
N -0.8405 1.2570 -1.0538
N -3.0002 3.1938 -2.5749

Rotational constants (GHz): 1.066, 0.183, 0.174

FC(F)[C@@]12C[C@@H](/N=N/[C@H]3CCNN3)C[C@@H]1NCO2, C10H17F2N5O

35
C10H17F2N5O
H 4.1021 3.7187 1.9477
F -2.0132 -2.4142 -2.8102
C -1.8226 -2.0713 -0.4891
N 0.6982 0.6196 -0.6450
N 1.4322 1.1053 0.2285
H 1.6958 3.5803 0.6279
H 3.5737 0.2493 0.4229
H -2.0986 1.2964 -0.2386
H -4.1370 -2.6948 0.7874
H 2.4397 1.9091 -1.4268
N 3.8115 1.1375 -0.0008
H 2.9956 2.3875 2.3300
C 3.5742 2.8606 1.5370
H -2.7116 -0.2718 1.4888
C -3.3004 -2.1693 1.2475
C -0.3751 -1.5873 -0.5702
C -2.1686 -3.0337 -1.6073
H -1.5578 -3.9352 -1.5989
H 5.2435 2.3922 0.4913
H -1.5972 0.5399 -1.7547
H -0.4125 -0.0699 0.9937
N 4.5282 1.8891 1.0024
F -3.4716 -3.4067 -1.5228
C -0.4271 -0.1343 -0.0968
H -0.0301 -1.5954 -1.6054
N -3.3200 -0.7838 0.8606
C 2.6757 3.1962 0.3507
C 2.5678 1.8441 -0.3466
C -1.7456 0.3689 -0.6879
O -2.0678 -2.7156 0.7504
H 3.1614 3.9125 -0.3115
H 0.2827 -2.2131 0.0292
C -2.7140 -0.7863 -0.4772
H -3.4967 -0.8280 -1.2316
H -3.3147 -2.2965 2.3255

Rotational constants (GHz): 1.045, 0.169, 0.161

NS(=O)(=O)c1nnc(/C=N\c2ccnc(NCc3cc[nH]c3)c2)[nH]1, C13H14N8O2S

38
C13H14N8O2S
H 0.2942 -0.5605 -0.4032
S 0.5243 0.6859 -3.1629
H 3.6173 -1.6334 1.3999
N -2.6957 -0.1794 1.7285
C 2.5780 -1.5969 1.0913
C -1.3162 1.8572 1.4135
N 3.4189 -0.6226 -0.9692
C -1.5129 -3.1964 0.3924
O -0.7148 0.0206 -2.9532
H 2.0224 0.6495 -4.7911
H -1.9573 -4.0041 -0.1754
C -1.8231 -1.1748 1.4097
C -0.2666 2.6995 1.8722
C 2.3917 -0.9064 -0.1895
H 1.2131 3.8661 0.6739
C -0.1700 -3.2538 0.7339
N 1.1246 0.2305 -4.5886
H -3.1826 1.6678 2.4589
C 1.6267 0.0203 -1.9599
N -0.2471 2.6964 -0.3421
O 0.6276 2.1065 -3.1130
N -2.3338 -2.1930 0.7014
H -3.5879 -0.2485 1.2725
N 1.7085 -2.1682 1.8236
N 2.9279 -0.0385 -2.1036
H -0.0767 -0.2806 2.3531
H -0.0119 2.9094 2.8976
H 1.1012 -0.7685 -4.7354
H 0.0322 2.8572 -1.2962
C 0.3535 -2.1738 1.4455
C 0.3727 3.2016 0.7625
C -1.2730 1.8726 0.0368
H -1.8179 0.9285 3.2580
N 1.2312 -0.5147 -0.7839
C -2.2762 1.0908 2.2787
C -0.4741 -1.1211 1.8046
H -1.8788 1.3659 -0.6955
H 0.4504 -4.0912 0.4543

Rotational constants (GHz): 0.294, 0.214, 0.176

CC(C)[C@@H](C[C@@H]1CCS[C@H](OC(F)(F)F)C1)NN, C11H21F3N2OS

39
C11H21F3N2OS
F -4.8312 -1.6944 -2.4690
C -2.8943 -0.0345 -1.3745
H 4.0768 -0.8161 1.3882
H 0.5812 -2.1417 0.8781
C 1.5937 0.5216 1.0241
H -2.4812 1.2535 0.2633
O -4.3043 -0.0233 -1.0921
F -4.4223 -2.1395 -0.4123
C -0.2163 1.3623 -1.3511
C 1.6579 -2.0188 0.9985
H -0.5015 2.3548 -0.9916
C 0.0651 0.5413 1.0292
C -0.6185 0.3137 -0.3170
H -2.6075 -1.0146 -1.7593
H -0.2639 1.5116 1.4190
H 1.2928 1.0431 2.9682
H 4.0991 0.2003 -0.0445
H 2.1408 -2.8860 0.5484
H 4.0842 -1.5623 -0.2125
H 1.8568 -0.7133 -0.6880
N 3.2180 1.4445 2.5227
S -2.6574 1.2012 -2.6754
C 2.1763 -0.7353 0.3596
C 3.7005 -0.7246 0.3705
H 0.8688 1.3581 -1.4746
H -0.3186 -0.6686 -0.6997
H -0.5465 1.8705 -3.4317
H -2.3873 -0.4709 0.6367
C -4.9236 -1.2022 -1.2307
H 2.9774 2.4219 2.6503
C -0.8510 1.1141 -2.7101
H -0.2908 -0.2140 1.7359
F -6.1992 -1.0368 -0.9391
H 3.7235 1.1427 3.3438
N 2.0402 0.6389 2.4174
H 1.8830 -2.0186 2.0648
H -0.5472 0.1416 -3.1038
C -2.1334 0.2872 -0.1086
H 1.9597 1.3924 0.4668

Rotational constants (GHz): 0.690, 0.154, 0.143

CO[C@@]12CCSC[C@@H]1NCC[C@@H]1[C@H]2CO[C@H]1C(N)=O, C13H22N2O3S

41
C13H22N2O3S
O -1.7701 -0.8991 -0.8969
C 0.3054 2.8748 2.1419
C -0.9240 1.6822 -0.6146
H 3.6121 -0.2325 -0.4474
C 0.7382 2.6550 0.6936
N -0.9232 3.4236 2.2861
H 0.5447 -1.7432 1.3909
N 1.8470 -1.2552 -0.6807
S 0.3456 -3.9555 -0.6177
H -1.2149 3.7083 3.2027
O 1.0301 2.5684 3.0700
H 0.8941 -2.8956 -2.6486
H 0.4658 -0.5646 -2.1227
H 1.4302 1.4525 -1.6911
H -0.7432 1.5101 -1.6767
H 2.2931 -2.1578 -0.7537
C 2.7157 -0.1642 -1.0655
C -0.5028 -0.8343 -0.2239
H -1.4012 3.7523 1.4671
H 1.6715 0.7942 1.2896
C -0.2722 0.6124 0.2613
C 1.1479 1.2077 0.4298
H 2.7963 1.9431 -0.7327
H -2.8474 0.0943 0.5941
H -0.7196 -3.8786 1.4770
H -3.7544 -0.5964 -0.7616
O -0.3169 2.9265 -0.2276
H -1.7999 -3.3213 0.2017
C -2.9187 -0.7576 -0.0856
H -0.7330 0.6856 1.2524
C -0.7878 -3.2407 0.5971
H -3.1145 -1.6535 0.5070
C 0.1906 -2.6469 -1.8539
H -1.1564 -1.4590 1.7299
H -0.8165 -2.6479 -2.2637
C 2.0280 1.1729 -0.8223
H -1.9984 1.7631 -0.4643
H 3.0381 -0.2100 -2.1160
C 0.5270 -1.2710 -1.2857
C -0.4557 -1.7995 0.9635
H 1.5496 3.3570 0.4972

Rotational constants (GHz): 0.621, 0.247, 0.221